Computed tautomeric equilibria (isolated molecules, 298.15 K, ±2 kJ/mol)

tautomer A: tautomer B; ΔH (A to B) (kJ/mol); ΔG (A to B) (kJ/mol)
O=C1CCC(C(=O)O)CC1Br: O=C(O)C1CCC(O)=C(Br)C1; 25.2; 25.1
O=C1CCC(C(=O)O)CC1Br: OC1=CCC(=C(O)O)CC1Br; 133.2; 133.4
O=C1CCC(C(=O)O)CC1Br: O=C(O)C1CC=C(O)C(Br)C1; 32.5; 32.1
O=C1CCC(C(=O)O)CC1Br: O=C1CCC(=C(O)O)CC1Br; 100.9; 100.1
O=C1CCC(C(=O)O)CC1Cl: O=C(O)C1CC=C(O)C(Cl)C1; 33.2; 34.5
O=C1CCC(C(=O)O)CC1Cl: OC1=CCC(=C(O)O)CC1Cl; 135.0; 135.1
O=C1CCC(C(=O)O)CC1Cl: O=C(O)C1CCC(O)=C(Cl)C1; 21.4; 21.5
O=C1CCC(C(=O)O)CC1Cl: OC(O)=C1CCC(O)=C(Cl)C1; 127.0; 124.3
O=C1CCC(C(=O)O)CC1F: O=C1CCC(=C(O)O)CC1F; 105.1; 103.0
O=C1CCC(C(=O)O)CC1F: OC1=CCC(=C(O)O)CC1F; 132.9; 130.8
O=C1CCC(C(=O)O)CC1F: OC(O)=C1CCC(O)=C(F)C1; 135.0; 132.3
O=C1CCC(C(=O)O)CC1F: O=C(O)C1CC=C(O)C(F)C1; 31.4; 32.6